## Enthalpies of isomers (computed, isolated molecules, 298.15 K)

### C13H17NO3 (±0.7 kcal/mol)

| isomer | enthalpy above the lowest of these (kcal/mol) |
| --- | --- |
| CC(=O)NC1(C(=O)c2ccco2)CCCCC1 | 0.0 |
| CC(C)(C)c1cc(C#C[C@@H]2OCC[C@@H]2O)no1 | 76.7 |

### C17H23NO4 (±0.3 kcal/mol)

| isomer | enthalpy above the lowest of these (kcal/mol) |
| --- | --- |
| CN(C(=O)O[C@@H]1CCCCCO1)[C@H]1COCc2ccccc21 | 0.0 |
| CN(C(=O)O[C@@H]1CCCCCO1)[C@@H]1COCc2ccccc21 | 1.2 |

### C4H4F4O2S (±0.5 kcal/mol)

| isomer | enthalpy above the lowest of these (kcal/mol) |
| --- | --- |
| FCOC(=S)COC(F)(F)F | 0.0 |
| FCC(=S)OCOC(F)(F)F | 1.6 |

### C8H7BF8O2S (±0.3 kcal/mol)

| isomer | enthalpy above the lowest of these (kcal/mol) |
| --- | --- |
| OB(O)[C@@]12CCS[C@]1(C(F)(F)F)[C@@]2(C(F)F)C(F)(F)F | 0.0 |
| OB(O)[C@@]12CCS[C@]1(C(F)(F)F)[C@]2(C(F)F)C(F)(F)F | 3.0 |

### C7H8ClNO (±0.2 kcal/mol)

| isomer | enthalpy above the lowest of these (kcal/mol) |
| --- | --- |
| C=C[C@@H](Cl)OC/C=C/C#N | 0.0 |
| C=C[C@@H](Cl)OC/C=C\C#N | 0.3 |

### C5H9F3NO2P (±0.5 kcal/mol)

| isomer | enthalpy above the lowest of these (kcal/mol) |
| --- | --- |
| CP(C)N[C@@H](C(=O)O)C(F)(F)F | 0.0 |
| CP(C)C/C(=N\O)OC(F)(F)F | 52.0 |
| CP(C)C[C@@H](N=O)OC(F)(F)F | 69.7 |

### C7H15NO2 (±0.2 kcal/mol)

| isomer | enthalpy above the lowest of these (kcal/mol) |
| --- | --- |
| CN(C)CO/C=C\CCO | 0.0 |
| CN(C)CO/C=C/CCO | 0.9 |

### C7H12N2O2 (±0.2 kcal/mol)

| isomer | enthalpy above the lowest of these (kcal/mol) |
| --- | --- |
| NC(=O)[C@@H]1CCC[C@H](C=O)N1 | 0.0 |
| NC(=O)[C@@H]1CCC[C@@H](C=O)N1 | 0.9 |